Vibrations, computed (gas phase, harmonic)

**Nc1ccc([C@@H]2C(=O)NC(=O)[C@@H]2Br)cc1, C10H9BrN2O2**

Frequencies (harmonic, cm-1): 31, 39, 56, 121, 137, 149, 170, 236, 264, 288, 351, 388, 414, 415, 481, 525, 551, 578, 618, 639, 644, 652, 661, 718, 740, 754, 826, 835, 836, 878, 902, 946, 957, 968, 1034, 1041, 1094, 1148, 1183, 1192, 1205, 1220, 1223, 1288, 1312, 1322, 1348, 1360, 1371, 1377, 1474, 1564, 1634, 1658, 1677, 1810, 1850, 3013, 3160, 3163, 3176, 3183, 3202, 3572, 3626, 3675
Zero-point energy: 112.8 kcal/mol
Entropy at 298.15 K (vibrations below 60 cm^-1 counted as 60): 484.4 J/(mol K)
Rotational constants (GHz): 0.835, 0.312, 0.262

**Nc1ccc([C@@H]2C(=O)NC(=O)[C@H]2Br)cc1, C10H9BrN2O2**

Frequencies (harmonic, cm-1): 11, 31, 58, 102, 138, 147, 176, 202, 257, 294, 356, 387, 411, 414, 485, 513, 567, 591, 595, 626, 646, 660, 682, 707, 736, 802, 828, 833, 846, 883, 889, 940, 956, 969, 1032, 1052, 1093, 1149, 1176, 1199, 1206, 1218, 1226, 1278, 1297, 1315, 1349, 1354, 1368, 1374, 1475, 1560, 1633, 1658, 1676, 1810, 1851, 3119, 3160, 3162, 3174, 3184, 3191, 3574, 3623, 3678
Zero-point energy: 112.9 kcal/mol
Entropy at 298.15 K (vibrations below 60 cm^-1 counted as 60): 488.0 J/(mol K)
Rotational constants (GHz): 0.843, 0.248, 0.234

**Nc1ccc([C@@H]2C(=O)NC(=O)[C@@H]2C(=O)O)cc1, C11H10N2O4**

Frequencies (harmonic, cm-1): 29, 39, 48, 71, 121, 137, 148, 173, 220, 257, 290, 333, 357, 388, 416, 448, 483, 526, 556, 568, 581, 626, 636, 644, 654, 655, 703, 736, 749, 790, 820, 827, 843, 853, 914, 944, 951, 970, 971, 1035, 1058, 1095, 1149, 1166, 1194, 1205, 1216, 1222, 1276, 1300, 1312, 1317, 1352, 1360, 1370, 1382, 1420, 1475, 1563, 1634, 1659, 1677, 1802, 1816, 1852, 3048, 3136, 3166, 3176, 3184, 3202, 3569, 3626, 3672, 3760
Zero-point energy: 128.5 kcal/mol
Entropy at 298.15 K (vibrations below 60 cm^-1 counted as 60): 507.9 J/(mol K)
Rotational constants (GHz): 0.929, 0.326, 0.284

**Nc1ccc([C@@H]2C(=O)NC(=O)[C@@H]2C(F)(F)F)cc1, C11H9F3N2O2**

Frequencies (harmonic, cm-1): 31, 45, 56, 76, 125, 139, 151, 171, 209, 255, 290, 309, 335, 354, 390, 416, 434, 481, 527, 535, 546, 570, 585, 612, 642, 648, 656, 685, 726, 752, 773, 797, 827, 837, 850, 906, 918, 951, 967, 971, 1035, 1055, 1094, 1149, 1163, 1190, 1206, 1212, 1223, 1243, 1270, 1298, 1313, 1318, 1349, 1361, 1372, 1380, 1384, 1475, 1564, 1634, 1658, 1678, 1811, 1852, 3034, 3122, 3163, 3177, 3184, 3206, 3573, 3624, 3677
Zero-point energy: 122.4 kcal/mol
Entropy at 298.15 K (vibrations below 60 cm^-1 counted as 60): 517.4 J/(mol K)
Rotational constants (GHz): 0.788, 0.302, 0.254

**Nc1ccc([C@@H]2C(=O)NC(=O)[C@H]2C(F)F)cc1, C11H10F2N2O2**

Frequencies (harmonic, cm-1): 9, 23, 58, 79, 113, 134, 139, 176, 205, 253, 283, 324, 360, 389, 413, 444, 466, 512, 538, 576, 604, 622, 628, 648, 669, 675, 695, 737, 762, 827, 833, 841, 895, 912, 942, 962, 971, 973, 1035, 1089, 1094, 1125, 1149, 1174, 1201, 1207, 1213, 1241, 1256, 1309, 1311, 1334, 1350, 1364, 1372, 1382, 1402, 1415, 1474, 1562, 1634, 1658, 1677, 1803, 1846, 3079, 3094, 3126, 3170, 3172, 3185, 3188, 3571, 3622, 3674
Zero-point energy: 127.6 kcal/mol
Entropy at 298.15 K (vibrations below 60 cm^-1 counted as 60): 510.2 J/(mol K)
Rotational constants (GHz): 0.799, 0.301, 0.256

**Nc1ccc([C@@H]2C(=O)NC(=O)[C@@H]2[C@H]2CO2)cc1, C12H12N2O3**

Frequencies (harmonic, cm-1): 29, 32, 50, 71, 126, 139, 158, 165, 245, 280, 284, 302, 366, 387, 412, 413, 448, 490, 524, 580, 615, 629, 646, 651, 673, 703, 723, 762, 797, 827, 842, 847, 857, 890, 914, 945, 952, 965, 970, 1033, 1053, 1094, 1098, 1148, 1150, 1162, 1178, 1208, 1211, 1217, 1229, 1263, 1293, 1303, 1311, 1313, 1346, 1358, 1368, 1375, 1461, 1473, 1537, 1561, 1633, 1658, 1676, 1801, 1842, 3049, 3096, 3122, 3151, 3170, 3173, 3185, 3189, 3219, 3570, 3623, 3673
Zero-point energy: 143.4 kcal/mol
Entropy at 298.15 K (vibrations below 60 cm^-1 counted as 60): 508.1 J/(mol K)
Rotational constants (GHz): 0.686, 0.367, 0.283